Conformers, computed (isolated molecules, atoms numbered as in the SMILES, hydrogens last, ±0.4 kJ/mol)

NC[C@@H]1CCC=C1C(F)(F)F:

conformer: shape | relative energy (kJ/mol)
- 1: H12-N1-C2-C3 72°; N1-C2-C3-C4 57°; C6-C7-C8-F9 132° | 0.00
- 2: H12-N1-C2-C3 77°; N1-C2-C3-C4 58°; C6-C7-C8-F9 125° | 1.93
- 3: H12-N1-C2-C3 -58°; N1-C2-C3-C4 59°; C6-C7-C8-F9 132° | 4.53
- 4: H12-N1-C2-C3 69°; N1-C2-C3-C4 -63°; C6-C7-C8-F9 5° | 5.12
- 5: H12-N1-C2-C3 168°; N1-C2-C3-C4 -162°; C6-C7-C8-F9 122° | 8.18

C=C[C@@H]1CCCS[C@@H]([Si](C)(C)C)C1:

- 1: C1-C2-C3-C4 -124°; S7-C8-Si9-C10 -67° | 0.00
- 2: C1-C2-C3-C4 11°; S7-C8-Si9-C10 174° | 3.66
- 3: C1-C2-C3-C4 135°; S7-C8-Si9-C10 60° | 8.11
- 4: C1-C2-C3-C4 -120°; S7-C8-Si9-C10 56° | 9.73
- 5: C1-C2-C3-C4 -116°; S7-C8-Si9-C10 -58° | 9.93

O=C1[C@@H](CF)CC[C@@H]1F:

conformer: shape; relative energy (kJ/mol)
- 1: C2-C3-C4-F5 63°; 0.00
- 2: C2-C3-C4-F5 65°; 1.44
- 3: C2-C3-C4-F5 -176°; 3.39
- 4: C2-C3-C4-F5 -76°; 14.07
- 5: C2-C3-C4-F5 -64°; 16.20

CO[C@@H](C=O)/C=C/c1ccc(Cl)cc1:

conformer: shape | relative energy (kJ/mol)
- 1: C1-O2-C3-C4 73°; O2-C3-C4-O5 -149°; O2-C3-C6-C7 -7°; C6-C7-C8-C9 12° | 0.00
- 2: C1-O2-C3-C4 160°; O2-C3-C4-O5 -157°; O2-C3-C6-C7 -12°; C6-C7-C8-C9 -172° | 0.68
- 3: C1-O2-C3-C4 171°; O2-C3-C4-O5 -160°; O2-C3-C6-C7 133°; C6-C7-C8-C9 -9° | 2.39
- 4: C1-O2-C3-C4 70°; O2-C3-C4-O5 8°; O2-C3-C6-C7 137°; C6-C7-C8-C9 -13° | 5.49

CO[C@@H](C=O)/C=C\c1ccc(Cl)cc1:

- 1: C1-O2-C3-C4 169°; O2-C3-C4-O5 -162°; O2-C3-C6-C7 136°; C6-C7-C8-C9 41° | 0.00
- 2: C1-O2-C3-C4 167°; O2-C3-C4-O5 -167°; O2-C3-C6-C7 134°; C6-C7-C8-C9 -138° | 0.12
- 3: C1-O2-C3-C4 72°; O2-C3-C4-O5 -142°; O2-C3-C6-C7 139°; C6-C7-C8-C9 -144° | 2.26

O=C1CC[C@@H](F)C[C@@H]1O:

- 1: C7-C8-O9-H18 -125°; hydrogen bond O9-H···O1 2.03 Å | 0.00
- 2: C7-C8-O9-H18 -132°; hydrogen bond O9-H···O1 2.06 Å | 17.83
- 3: C7-C8-O9-H18 -180° | 29.52